Geometry and vibrations, computed (isolated molecules, Å, at the energy minimum):

COc1cc(Oc2ccccc2)on1, C10H9NO3

23
COc1cc(Oc2ccccc2)on1 C10H9NO3
C -4.758 0.035 -0.192
O -3.424 -0.063 -0.696
C -2.471 0.037 0.228
C -1.082 -0.040 -0.065
C -0.539 0.113 1.168
O 0.709 0.133 1.637
C 1.702 0.041 0.662
C 2.048 1.167 -0.067
C 3.073 1.068 -1.001
C 3.734 -0.141 -1.191
C 3.372 -1.258 -0.445
C 2.346 -1.172 0.491
O -1.459 0.268 2.115
N -2.733 0.218 1.499
H -5.403 -0.071 -1.056
H -4.949 -0.756 0.530
H -4.912 1.000 0.287
H -0.599 -0.184 -1.011
H 1.523 2.097 0.103
H 3.358 1.938 -1.574
H 4.532 -0.212 -1.916
H 3.887 -2.196 -0.589
H 2.046 -2.023 1.084

Harmonic vibrations (cm^-1): 5, 47, 63, 96, 179, 199, 230, 244, 357, 385, 418, 422, 450, 526, 612, 623, 665, 680, 704, 710, 735, 750, 800, 845, 860, 930, 952, 986, 1002, 1007, 1021, 1037, 1043, 1067, 1092, 1173, 1179, 1186, 1194, 1234, 1250, 1318, 1345, 1346, 1458, 1490, 1496, 1510, 1524, 1532, 1579, 1640, 1646, 1667, 3056, 3134, 3177, 3190, 3198, 3206, 3213, 3218, 3303
Zero-point energy: 462 kJ/mol
Entropy at 298.15 K (vibrations below 60 cm^-1 counted as 60): 452.7 J/(mol K)
Rotational constants (GHz): 1.866, 0.337, 0.316

COc1cc([SiH3])on1, C4H7NO2Si

15
COc1cc([SiH3])on1 C4H7NO2Si
C -1.005 -2.939 0.576
O -0.695 -1.694 1.204
C -0.283 -0.739 0.371
C 0.077 0.576 0.781
C 0.425 1.188 -0.379
Si 1.022 2.913 -0.762
O 0.287 0.317 -1.408
N -0.166 -0.912 -0.920
H -1.808 -2.809 -0.147
H -1.314 -3.601 1.377
H -0.128 -3.334 0.067
H 0.072 0.976 1.778
H 1.067 3.636 0.520
H 0.087 3.569 -1.690
H 2.363 2.853 -1.366

Harmonic vibrations (cm^-1): 78, 88, 143, 164, 196, 264, 363, 385, 526, 572, 660, 696, 712, 726, 813, 928, 944, 954, 970, 982, 1027, 1057, 1124, 1187, 1224, 1241, 1451, 1481, 1496, 1511, 1532, 1624, 2273, 2280, 2281, 3055, 3133, 3177, 3282
Zero-point energy: 279 kJ/mol
Entropy at 298.15 K (vibrations below 60 cm^-1 counted as 60): 382.8 J/(mol K)
Rotational constants (GHz): 6.794, 0.857, 0.771

COc1ccc(-c2cc(-c3cccs3)no2)cc1, C14H11NO2S

29
COc1ccc(-c2cc(-c3cccs3)no2)cc1 C14H11NO2S
C -4.537 2.671 -2.929
O -3.126 2.670 -3.037
C -2.440 1.906 -2.153
C -1.048 1.928 -2.285
C -0.260 1.184 -1.432
C -0.837 0.399 -0.426
C 0.005 -0.384 0.468
C 1.351 -0.552 0.572
C 1.499 -1.451 1.663
C 2.730 -1.981 2.223
C 4.011 -1.723 1.805
C 4.986 -2.409 2.575
C 4.422 -3.171 3.559
S 2.715 -3.062 3.560
N 0.336 -1.792 2.170
O -0.615 -1.116 1.413
C -2.223 0.383 -0.302
C -3.028 1.131 -1.157
H -4.857 3.050 -1.957
H -4.895 3.331 -3.711
H -4.944 1.670 -3.081
H -0.612 2.537 -3.064
H 0.815 1.210 -1.546
H 2.122 -0.109 -0.029
H 4.242 -1.069 0.978
H 6.049 -2.340 2.407
H 4.921 -3.791 4.284
H -2.682 -0.218 0.469
H -4.099 1.097 -1.036

Harmonic vibrations (cm^-1): 17, 23, 54, 57, 87, 122, 142, 196, 196, 259, 274, 317, 358, 395, 407, 418, 486, 503, 505, 526, 580, 624, 647, 664, 670, 701, 715, 737, 764, 792, 813, 827, 843, 849, 868, 915, 931, 961, 963, 966, 978, 1030, 1044, 1072, 1080, 1092, 1108, 1132, 1183, 1198, 1214, 1233, 1259, 1291, 1305, 1340, 1344, 1377, 1433, 1458, 1478, 1483, 1508, 1508, 1517, 1548, 1597, 1622, 1644, 1670, 3026, 3096, 3162, 3188, 3205, 3210, 3212, 3225, 3228, 3254, 3279
Zero-point energy: 574 kJ/mol
Entropy at 298.15 K (vibrations below 60 cm^-1 counted as 60): 522.3 J/(mol K)
Rotational constants (GHz): 1.860, 0.129, 0.120

COc1ccc(-c2cc(C(=O)O)no2)cc1, C11H9NO4

25
COc1ccc(-c2cc(C(=O)O)no2)cc1 C11H9NO4
C -2.513 -2.605 -3.357
O -1.407 -1.724 -3.434
C -0.976 -1.172 -2.277
C -1.555 -1.400 -1.031
C -1.026 -0.781 0.097
C 0.075 0.065 -0.002
C 0.633 0.711 1.175
C 1.675 1.567 1.372
C 1.652 1.796 2.764
C 2.553 2.655 3.578
O 3.462 3.272 3.099
O 2.268 2.688 4.886
N 0.687 1.139 3.360
O 0.036 0.449 2.362
C 0.646 0.287 -1.261
C 0.129 -0.321 -2.386
H -2.288 -3.462 -2.721
H -3.399 -2.092 -2.979
H -2.695 -2.943 -4.371
H -2.409 -2.051 -0.923
H -1.478 -0.960 1.061
H 2.360 1.982 0.657
H 1.503 2.119 5.049
H 1.503 0.940 -1.358
H 0.563 -0.159 -3.361

Harmonic vibrations (cm^-1): 18, 45, 76, 80, 104, 151, 178, 236, 238, 278, 281, 385, 403, 418, 456, 506, 526, 546, 602, 627, 631, 648, 688, 740, 741, 785, 815, 824, 832, 850, 962, 965, 979, 992, 1024, 1029, 1058, 1080, 1131, 1151, 1183, 1200, 1214, 1239, 1290, 1302, 1340, 1342, 1365, 1457, 1479, 1494, 1508, 1513, 1518, 1554, 1616, 1639, 1668, 1844, 3028, 3098, 3166, 3191, 3206, 3213, 3227, 3295, 3722
Zero-point energy: 490 kJ/mol
Entropy at 298.15 K (vibrations below 60 cm^-1 counted as 60): 488.2 J/(mol K)
Rotational constants (GHz): 2.340, 0.196, 0.181